Conformers, computed (gas phase, atoms numbered as in the SMILES, hydrogens last, from a machine-learned potential, ±0.4 kJ/mol)

CC[C@H]1NC(=O)[C@@H]1C(F)(F)F

conformer,shape,ΔE (kJ/mol)
1,C1-C2-C3-N4 -175°; C5-C7-C8-F9 -48°,0.00
2,C1-C2-C3-N4 68°; C5-C7-C8-F9 -166°,0.29
3,C1-C2-C3-N4 -49°; C5-C7-C8-F9 -46°,3.82

19
CC[C@H]1NC(=O)[C@@H]1C(F)(F)F conformer 1, 0.00 kJ/mol
C 2.0810 0.2127 1.0512
C 1.1821 -0.9439 0.6376
C 0.1899 -0.5263 -0.4245
N -0.8019 -1.5416 -0.7989
C -1.9017 -0.8174 -0.4435
O -3.0813 -1.0178 -0.4998
C -1.0023 0.3435 0.0499
C -1.1972 1.6485 -0.6632
F -1.2026 1.4918 -1.9921
F -2.3440 2.2296 -0.3183
F -0.2069 2.5075 -0.3740
H 2.6434 0.5931 0.1989
H 1.4980 1.0396 1.4560
H 2.7933 -0.1003 1.8113
H 1.7859 -1.7660 0.2478
H 0.6321 -1.3345 1.4963
H 0.6993 -0.1009 -1.2911
H -0.7211 -2.4286 -1.2670
H -1.0458 0.5108 1.1235

19
CC[C@H]1NC(=O)[C@@H]1C(F)(F)F conformer 2, 0.29 kJ/mol
C 2.3936 1.1243 -0.1330
C 1.4676 -0.0608 -0.3625
C 0.0889 0.1782 0.2083
N -0.7002 1.2208 -0.4655
C -1.7518 0.4145 -0.7967
O -2.8097 0.6077 -1.3240
C -1.0206 -0.8172 -0.2089
C -1.7339 -1.5112 0.9127
F -0.9076 -2.3506 1.5568
F -2.1953 -0.6439 1.8212
F -2.7670 -2.2254 0.4722
H 3.3891 0.9267 -0.5247
H 2.0149 2.0176 -0.6303
H 2.4892 1.3437 0.9306
H 1.8781 -0.9563 0.1085
H 1.3746 -0.2668 -1.4308
H 0.1329 0.3267 1.2889
H -0.6260 2.2243 -0.4727
H -0.7170 -1.5523 -0.9502

19
CC[C@H]1NC(=O)[C@@H]1C(F)(F)F conformer 3, 3.82 kJ/mol
C -0.3296 -0.1967 2.2566
C -1.1039 0.5036 1.1498
C -0.3445 0.6689 -0.1542
N 1.0087 1.2327 -0.0471
C 1.6545 0.1865 -0.6391
O 2.7971 -0.0245 -0.9310
C 0.3206 -0.5872 -0.7731
C -0.0952 -0.9136 -2.1766
F 0.0328 0.1381 -2.9938
F 0.6259 -1.9111 -2.6838
F -1.3845 -1.2861 -2.2164
H -0.9259 -0.2373 3.1657
H 0.5960 0.3290 2.4840
H -0.0742 -1.2216 1.9903
H -1.4091 1.4959 1.4893
H -2.0244 -0.0394 0.9263
H -0.9553 1.2046 -0.8816
H 1.3426 2.1477 0.2055
H 0.2685 -1.4897 -0.1709

CC[C@H]1NC(=O)[C@H]1CC(C)=O

conformer,shape,ΔE (kJ/mol)
1,C1-C2-C3-N4 68°; C5-C7-C8-C9 177°; C7-C8-C9-C10 175°,0.00
2,C1-C2-C3-N4 66°; C5-C7-C8-C9 176°; C7-C8-C9-C10 -180°,0.02
3,C1-C2-C3-N4 178°; C5-C7-C8-C9 -167°; C7-C8-C9-C10 -175°,4.45
4,C1-C2-C3-N4 69°; C5-C7-C8-C9 -80°; C7-C8-C9-C10 102°,5.81
5,C1-C2-C3-N4 176°; C5-C7-C8-C9 -79°; C7-C8-C9-C10 105°,7.72

CC[C@H]1NC(=O)[C@@H]1CC(C)=O

conformer,shape,ΔE (kJ/mol)
1,C1-C2-C3-N4 68°; C5-C7-C8-C9 -172°; C7-C8-C9-C10 -175°,0.00
2,C1-C2-C3-N4 -179°; C5-C7-C8-C9 176°; C7-C8-C9-C10 170°,2.45
3,C1-C2-C3-N4 -53°; C5-C7-C8-C9 -172°; C7-C8-C9-C10 -175°,3.70
4,C1-C2-C3-N4 -173°; C5-C7-C8-C9 -48°; C7-C8-C9-C10 99°,4.53

CC[C@H]1NC(=O)[C@H]1CO

conformer,shape,ΔE (kJ/mol)
1,C1-C2-C3-N4 69°; C5-C7-C8-O9 -68°; C7-C8-O9-H20 51°,0.00
2,C1-C2-C3-N4 -177°; C5-C7-C8-O9 -64°; C7-C8-O9-H20 50°; hydrogen bond O9-H···O6 2.24 Å,0.62
3,C1-C2-C3-N4 175°; C5-C7-C8-O9 36°; C7-C8-O9-H20 -66°,1.48
4,C1-C2-C3-N4 173°; C5-C7-C8-O9 178°; C7-C8-O9-H20 173°,6.08

CC[C@H]1NC(=O)[C@H]1Cl

conformer,shape,ΔE (kJ/mol)
1,C1-C2-C3-N4 69°,0.00
2,C1-C2-C3-N4 179°,0.10
3,C1-C2-C3-N4 -34°,6.53

16
CC[C@H]1NC(=O)[C@H]1Cl conformer 1, 0.00 kJ/mol
C -1.6415 -0.9527 -1.0547
C -0.1480 -0.7106 -0.8858
C 0.1192 0.5633 -0.1195
N -0.2490 0.5218 1.3025
C 1.0099 0.7157 1.7979
O 1.4642 0.7772 2.9047
C 1.5685 0.8532 0.3658
Cl 2.8359 -0.2832 -0.0782
H -1.8284 -1.8697 -1.6093
H -2.1348 -1.0489 -0.0872
H -2.1146 -0.1314 -1.5935
H 0.3368 -0.6346 -1.8606
H 0.3161 -1.5454 -0.3608
H -0.3165 1.4209 -0.6369
H -1.1367 0.4686 1.7731
H 1.9189 1.8557 0.1425

16
CC[C@H]1NC(=O)[C@H]1Cl conformer 2, 0.10 kJ/mol
C 0.7952 1.6126 -1.1864
C -0.4176 0.9302 -0.5697
C -0.0356 0.0627 0.6073
N -1.1493 -0.6188 1.2773
C -0.7100 -1.8941 1.0653
O -1.1356 -2.9769 1.3513
C 0.5453 -1.3605 0.3428
Cl 0.7153 -1.8956 -1.3263
H 0.5011 2.2464 -2.0203
H 1.3043 2.2393 -0.4536
H 1.5077 0.8784 -1.5585
H -0.9378 0.3208 -1.3088
H -1.1280 1.6807 -0.2157
H 0.5912 0.6231 1.3050
H -1.9185 -0.2733 1.8265
H 1.4723 -1.5750 0.8638

16
CC[C@H]1NC(=O)[C@H]1Cl conformer 3, 6.53 kJ/mol
C 1.1487 -1.3838 -0.0526
C -0.2230 -1.1349 -0.6646
C -0.9407 0.1051 -0.1533
N -0.7041 0.4562 1.2526
C -0.0107 1.6100 1.0147
O 0.5783 2.3835 1.7146
C -0.3428 1.5038 -0.4887
Cl 0.9813 1.6263 -1.6368
H 1.6091 -2.2552 -0.5145
H 1.0743 -1.5734 1.0170
H 1.8160 -0.5372 -0.1958
H -0.1438 -1.0417 -1.7493
H -0.8657 -1.9971 -0.4751
H -2.0018 0.0523 -0.3984
H -0.8753 -0.0384 2.1118
H -1.1000 2.2244 -0.7817

CC[C@H]1NC(=O)[C@@H]1Cl

conformer,shape,ΔE (kJ/mol)
1,C1-C2-C3-N4 -173°,0.00
2,C1-C2-C3-N4 68°,0.37
3,C1-C2-C3-N4 -49°,4.00

16
CC[C@H]1NC(=O)[C@@H]1Cl conformer 1, 0.00 kJ/mol
C -1.5424 -0.2847 1.4393
C -1.1905 0.2490 0.0578
C 0.0821 -0.3772 -0.4650
N 0.5997 0.1757 -1.7227
C 1.8272 0.5321 -1.2396
O 2.8142 0.9929 -1.7379
C 1.4056 0.1009 0.1825
Cl 2.4185 -1.1315 0.9246
H -1.6983 -1.3629 1.4132
H -0.7426 -0.0836 2.1523
H -2.4520 0.1776 1.8168
H -1.0627 1.3334 0.0826
H -2.0021 0.0417 -0.6428
H 0.0145 -1.4659 -0.4792
H 0.2378 0.1762 -2.6613
H 1.2908 0.9262 0.8794

16
CC[C@H]1NC(=O)[C@@H]1Cl conformer 2, 0.37 kJ/mol
C 0.1606 2.1856 0.1336
C -0.4487 0.9592 -0.5304
C 0.3525 -0.2922 -0.2579
N 0.3383 -0.7590 1.1377
C -0.1268 -2.0165 0.8659
O -0.3062 -2.9958 1.5316
C -0.3065 -1.6439 -0.6222
Cl 0.5713 -2.6666 -1.7534
H 1.1847 2.3439 -0.2046
H -0.4111 3.0823 -0.0966
H 0.1759 2.0738 1.2180
H -0.4977 1.1021 -1.6119
H -1.4699 0.8071 -0.1749
H 1.3627 -0.2167 -0.6628
H 0.7614 -0.3931 1.9740
H -1.3403 -1.5702 -0.9459

16
CC[C@H]1NC(=O)[C@@H]1Cl conformer 3, 4.00 kJ/mol
C 1.7060 0.2764 -0.7156
C 0.8840 -0.9653 -0.4017
C -0.4451 -0.6935 0.2782
N -0.4107 0.2102 1.4376
C -1.3506 1.0868 0.9727
O -1.8923 2.0477 1.4403
C -1.4133 0.3279 -0.3703
Cl -3.0056 -0.2821 -0.8082
H 1.9191 0.8460 0.1871
H 1.1937 0.9372 -1.4136
H 2.6548 -0.0030 -1.1691
H 1.4618 -1.6342 0.2400
H 0.6747 -1.5254 -1.3154
H -0.9624 -1.6276 0.4980
H -0.0023 0.1182 2.3527
H -1.0118 0.8807 -1.2126